Calculated acidities (isolated molecules, 298.15 K, machine-learned potential, ±0.5 kcal/mol)

**CC(=O)c1nc(C(=O)O)cs1**

ion formed	atom	deprotonation enthalpy (kcal/mol)
CC(=O)c1nc(C(=O)[O-])cs1	O	334.4
[CH2-]C(=O)c1nc(C(=O)O)cs1	C	343.8

**COC(=O)c1cc2cccc(NC(C)=O)c2[nH]1**

ion formed	atom	deprotonation enthalpy (kcal/mol)
COC(=O)c1cc2cccc(NC(C)=O)c2[n-]1	N	335.6
COC(=O)c1cc2cccc([N-]C(C)=O)c2[nH]1	N	338.7
[CH2-]C(=O)Nc1cccc2cc(C(=O)OC)[nH]c12	C	355.7

**O=CC1CCC(O)CC1**

ion formed	atom	deprotonation enthalpy (kcal/mol)
O=C[C-]1CCC(O)CC1	C	359.9
O=CC1CCC([O-])CC1	O	369.3

**CC1CCCCC1C=O**

ion formed	atom	deprotonation enthalpy (kcal/mol)
CC1CCCC[C-]1C=O	C	364.1

**OC1C=CCC1**

ion formed	atom	deprotonation enthalpy (kcal/mol)
[O-]C1C=CCC1	O	374.8

**C#CCC(=O)c1cccc(N)c1**

ion formed	atom	deprotonation enthalpy (kcal/mol)
C#C[CH-]C(=O)c1cccc(N)c1	C	346.9
C#CCC(=O)c1cccc([NH-])c1	N	357.8
[C-]#CCC(=O)c1cccc(N)c1	C	370.4

**Nc1ccc(CCC[N+](=O)[O-])cc1**

ion formed	atom	deprotonation enthalpy (kcal/mol)
Nc1ccc(CC[CH-][N+](=O)[O-])cc1	C	353.8
[NH-]c1ccc(CCC[N+](=O)[O-])cc1	N	361.2

**NCC(=O)NCS**

ion formed	atom	deprotonation enthalpy (kcal/mol)
NCC(=O)NC[S-]	S	343.3
NCC(=O)[N-]CS	N	349.4
N[CH-]C(=O)NCS	C	369.2

**Nc1ccc(C2C3C=CC32)cc1**

ion formed	atom	deprotonation enthalpy (kcal/mol)
[NH-]c1ccc(C2C3C=CC32)cc1	N	363.2